Reaction energies, calculated (gas phase, 298.15 K, machine-learned potential, ±0.03 eV)

| reaction | type | heat of reaction (eV) | ΔG (eV) |
| --- | --- | --- | --- |
| C#CCCC(CO)CCO + hydrogen ([H][H]) -> C=CCCC(CO)CCO | hydrogenation of the C#C bond to C=C | -1.737 | -1.364 |
| C#CCCC(CO)CCO -> C#CCCC(CO)CC=O + hydrogen ([H][H]) | loss of hydrogen from the alcohol | 0.711 | 0.319 |